Calculated conformers of N#C[C@H](OC(=O)c1cnnc(C(F)(F)F)c1N)B(O)OC(N)=O (gas phase, atoms numbered as in the SMILES, hydrogens last, ±0.004 eV)

| conformer | shape | energy above the lowest (eV) |
| --- | --- | --- |
| 1 | C2-C3-O4-C5 74°; C3-O4-C5-O6 1°; O4-C5-C7-C8 1°; N10-C11-C12-F13 1°; C11-C16-N17-H26 2°; hydrogen bond N17-H···O6 1.95 Å; hydrogen bond O19-H···O23 1.85 Å | 0.000 |
| 2 | C2-C3-O4-C5 -175°; C3-O4-C5-O6 1°; O4-C5-C7-C8 -2°; N10-C11-C12-F13 -121°; C11-C16-N17-H26 1°; hydrogen bond N17-H···O6 1.95 Å | 0.109 |
| 3 | C2-C3-O4-C5 -171°; C3-O4-C5-O6 1°; O4-C5-C7-C8 179°; N10-C11-C12-F13 2°; C11-C16-N17-H26 4° | 0.169 |
| 4 | C2-C3-O4-C5 -88°; C3-O4-C5-O6 -2°; O4-C5-C7-C8 -179°; N10-C11-C12-F13 -2°; C11-C16-N17-H26 -5°; hydrogen bond N22-H···O19 1.99 Å | 0.309 |